# Conformers, computed (isolated molecules, atoms numbered as in the SMILES, hydrogens last, ±0.1 kcal/mol)

## CC[C@]1(C(=O)O)N[C@H]2Sc3cc(OCc4nnc[nH]4)nnc3[C@H]2O1

{"conformer": "1", "shape": "C1-C2-C3-C4 -177°; C2-C3-C4-O5 -86°; C3-C4-O6-H30 -177°; C11-C12-O13-C14 -172°; C12-O13-C14-C15 -80°; hydrogen bond N19-H···N20 2.16 Å", "delta_e_kcal_per_mol": 0.00}
{"conformer": "2", "shape": "C1-C2-C3-C4 -58°; C2-C3-C4-O5 121°; C3-C4-O6-H30 180°; C11-C12-O13-C14 -173°; C12-O13-C14-C15 -80°; hydrogen bond N19-H···N20 2.15 Å", "delta_e_kcal_per_mol": 0.14}
{"conformer": "3", "shape": "C1-C2-C3-C4 62°; C2-C3-C4-O5 -96°; C3-C4-O6-H30 -177°; C11-C12-O13-C14 172°; C12-O13-C14-C15 81°; hydrogen bond N19-H···N20 2.16 Å", "delta_e_kcal_per_mol": 0.63}
{"conformer": "4", "shape": "C1-C2-C3-C4 -61°; C2-C3-C4-O5 -58°; C3-C4-O6-H30 -178°; C11-C12-O13-C14 -172°; C12-O13-C14-C15 -80°; hydrogen bond N19-H···N20 2.15 Å", "delta_e_kcal_per_mol": 1.25}
{"conformer": "5", "shape": "C1-C2-C3-C4 -62°; C2-C3-C4-O5 -57°; C3-C4-O6-H30 -179°; C11-C12-O13-C14 174°; C12-O13-C14-C15 80°; hydrogen bond N19-H···N20 2.17 Å", "delta_e_kcal_per_mol": 1.52}

## CC[C@]1(C(=O)O)N[C@H]2Sc3cc(OCc4nnc[nH]4)nnc3[C@@H]2O1

{"conformer": "1", "shape": "C1-C2-C3-C4 -65°; C2-C3-C4-O5 -37°; C3-C4-O6-H30 176°; C11-C12-O13-C14 174°; C12-O13-C14-C15 79°; hydrogen bond N19-H···N20 2.16 Å", "delta_e_kcal_per_mol": 0.00}
{"conformer": "2", "shape": "C1-C2-C3-C4 -65°; C2-C3-C4-O5 -37°; C3-C4-O6-H30 176°; C11-C12-O13-C14 -171°; C12-O13-C14-C15 -80°; hydrogen bond N19-H···N20 2.16 Å", "delta_e_kcal_per_mol": 0.00}
{"conformer": "3", "shape": "C1-C2-C3-C4 177°; C2-C3-C4-O5 -90°; C3-C4-O6-H30 9°; C11-C12-O13-C14 175°; C12-O13-C14-C15 79°; hydrogen bond O6-H···O24 2.01 Å; hydrogen bond N19-H···N20 2.19 Å", "delta_e_kcal_per_mol": 0.21}
{"conformer": "4", "shape": "C1-C2-C3-C4 178°; C2-C3-C4-O5 -34°; C3-C4-O6-H30 177°; C11-C12-O13-C14 174°; C12-O13-C14-C15 80°; hydrogen bond N19-H···N20 2.17 Å", "delta_e_kcal_per_mol": 0.31}
{"conformer": "5", "shape": "C1-C2-C3-C4 -62°; C2-C3-C4-O5 -79°; C3-C4-O6-H30 4°; C11-C12-O13-C14 -173°; C12-O13-C14-C15 -80°; hydrogen bond O6-H···O24 1.95 Å; hydrogen bond N19-H···N20 2.20 Å", "delta_e_kcal_per_mol": 0.52}

## CC[C@]1(C(=O)O)N[C@@H]2Sc3cc(OCc4nnc[nH]4)nnc3[C@H]2O1

{"conformer": "1", "shape": "C1-C2-C3-C4 -56°; C2-C3-C4-O5 -71°; C3-C4-O6-H30 5°; C11-C12-O13-C14 -174°; C12-O13-C14-C15 -80°; hydrogen bond O6-H···O24 1.93 Å; hydrogen bond N19-H···N20 2.19 Å", "delta_e_kcal_per_mol": 0.00}
{"conformer": "2", "shape": "C1-C2-C3-C4 61°; C2-C3-C4-O5 -122°; C3-C4-O6-H30 178°; C11-C12-O13-C14 -173°; C12-O13-C14-C15 -80°; hydrogen bond N7-H···O5 2.21 Å; hydrogen bond N19-H···N20 2.16 Å", "delta_e_kcal_per_mol": 0.16}
{"conformer": "3", "shape": "C1-C2-C3-C4 66°; C2-C3-C4-O5 -86°; C3-C4-O6-H30 12°; C11-C12-O13-C14 -174°; C12-O13-C14-C15 -80°; hydrogen bond O6-H···O24 1.98 Å; hydrogen bond N19-H···N20 2.18 Å", "delta_e_kcal_per_mol": 0.52}
{"conformer": "4", "shape": "C1-C2-C3-C4 65°; C2-C3-C4-O5 -86°; C3-C4-O6-H30 12°; C11-C12-O13-C14 -175°; C12-O13-C14-C15 -79°; hydrogen bond O6-H···O24 1.98 Å; hydrogen bond N19-H···N20 2.18 Å", "delta_e_kcal_per_mol": 0.53}

## CC[C@]1(C(=O)O)N[C@@H]2Sc3cc(OCc4nnc[nH]4)nnc3[C@@H]2O1

{"conformer": "1", "shape": "C1-C2-C3-C4 59°; C2-C3-C4-O5 -95°; C3-C4-O6-H30 10°; C11-C12-O13-C14 -173°; C12-O13-C14-C15 -80°; hydrogen bond O6-H···O24 2.08 Å; hydrogen bond N7-H···O5 2.26 Å; hydrogen bond N19-H···N20 2.18 Å", "delta_e_kcal_per_mol": 0.00}
{"conformer": "2", "shape": "C1-C2-C3-C4 -179°; C2-C3-C4-O5 161°; C3-C4-O6-H30 -177°; C11-C12-O13-C14 -173°; C12-O13-C14-C15 -80°; hydrogen bond N19-H···N20 2.17 Å", "delta_e_kcal_per_mol": 0.50}
{"conformer": "3", "shape": "C1-C2-C3-C4 -176°; C2-C3-C4-O5 -82°; C3-C4-O6-H30 7°; C11-C12-O13-C14 -174°; C12-O13-C14-C15 -79°; hydrogen bond O6-H···O24 1.99 Å; hydrogen bond N19-H···N20 2.18 Å", "delta_e_kcal_per_mol": 0.58}
{"conformer": "4", "shape": "C1-C2-C3-C4 -178°; C2-C3-C4-O5 -7°; C3-C4-O6-H30 180°; C11-C12-O13-C14 -174°; C12-O13-C14-C15 -79°; hydrogen bond N19-H···N20 2.17 Å", "delta_e_kcal_per_mol": 0.64}
{"conformer": "5", "shape": "C1-C2-C3-C4 65°; C2-C3-C4-O5 -157°; C3-C4-O6-H30 174°; C11-C12-O13-C14 -173°; C12-O13-C14-C15 -80°; hydrogen bond N19-H···N20 2.17 Å", "delta_e_kcal_per_mol": 1.05}

## CC[C@]1(C(=O)OC)CC[C@@H]([Si](C)(C)CC(=O)O)[C@H](F)[C@H]1NN

{"conformer": "1", "shape": "C1-C2-C3-C4 60°; C2-C3-C4-O5 -97°; C3-C4-O6-C7 -177°; C9-C10-Si11-C12 74°; C10-Si11-C14-C15 -69°; C2 on C3 equatorial; C4 on C3 axial; Si11 on C10 equatorial; F19 on C18 equatorial; N21 on C20 equatorial", "delta_e_kcal_per_mol": 0.00}
{"conformer": "2", "shape": "C1-C2-C3-C4 -50°; C2-C3-C4-O5 133°; C3-C4-O6-C7 -173°; C9-C10-Si11-C12 -57°; C10-Si11-C14-C15 -94°; C2 on C3 equatorial; C4 on C3 axial; Si11 on C10 equatorial; F19 on C18 equatorial; N21 on C20 equatorial", "delta_e_kcal_per_mol": 0.91}
{"conformer": "3", "shape": "C1-C2-C3-C4 70°; C2-C3-C4-O5 -170°; C3-C4-O6-C7 177°; C9-C10-Si11-C12 78°; C10-Si11-C14-C15 -173°; C2 on C3 equatorial; C4 on C3 axial; Si11 on C10 equatorial; F19 on C18 equatorial; N21 on C20 equatorial", "delta_e_kcal_per_mol": 1.13}
{"conformer": "4", "shape": "C1-C2-C3-C4 63°; C2-C3-C4-O5 -149°; C3-C4-O6-C7 178°; C9-C10-Si11-C12 -34°; C10-Si11-C14-C15 71°; C2 on C3 equatorial; C4 on C3 axial; Si11 on C10 equatorial; F19 on C18 equatorial; N21 on C20 equatorial", "delta_e_kcal_per_mol": 2.01}
{"conformer": "5", "shape": "C1-C2-C3-C4 59°; C2-C3-C4-O5 -116°; C3-C4-O6-C7 -179°; C9-C10-Si11-C12 -156°; C10-Si11-C14-C15 -169°; C2 on C3 equatorial; C4 on C3 axial; Si11 on C10 equatorial; F19 on C18 equatorial; N21 on C20 equatorial", "delta_e_kcal_per_mol": 3.15}

## CC[C@]1(C(=O)OC)CC[C@@H]([Si](C)(C)CC(=O)O)[C@@H](F)[C@H]1NN

{"conformer": "1", "shape": "C1-C2-C3-C4 59°; C2-C3-C4-O5 69°; C3-C4-O6-C7 180°; C9-C10-Si11-C12 -79°; C10-Si11-C14-C15 56°; C2 on C3 equatorial; C4 on C3 axial; Si11 on C10 equatorial; F19 on C18 axial; N21 on C20 equatorial; hydrogen bond N21-H···O5 2.09 Å", "delta_e_kcal_per_mol": 0.00}
{"conformer": "2", "shape": "C1-C2-C3-C4 57°; C2-C3-C4-O5 -108°; C3-C4-O6-C7 180°; C9-C10-Si11-C12 84°; C10-Si11-C14-C15 -44°; C2 on C3 equatorial; C4 on C3 axial; Si11 on C10 equatorial; F19 on C18 axial; N21 on C20 equatorial", "delta_e_kcal_per_mol": 0.52}
{"conformer": "3", "shape": "C1-C2-C3-C4 55°; C2-C3-C4-O5 -110°; C3-C4-O6-C7 -179°; C9-C10-Si11-C12 42°; C10-Si11-C14-C15 175°; C2 on C3 equatorial; C4 on C3 axial; Si11 on C10 equatorial; F19 on C18 axial; N21 on C20 equatorial", "delta_e_kcal_per_mol": 1.35}
{"conformer": "4", "shape": "C1-C2-C3-C4 -171°; C2-C3-C4-O5 73°; C3-C4-O6-C7 177°; C9-C10-Si11-C12 50°; C10-Si11-C14-C15 64°; C2 on C3 equatorial; C4 on C3 axial; Si11 on C10 equatorial; F19 on C18 axial; N21 on C20 equatorial; hydrogen bond N21-H···O5 2.17 Å", "delta_e_kcal_per_mol": 2.79}
{"conformer": "5", "shape": "C1-C2-C3-C4 -42°; C2-C3-C4-O5 -90°; C3-C4-O6-C7 -178°; C9-C10-Si11-C12 42°; C10-Si11-C14-C15 164°; C2 on C3 equatorial; C4 on C3 axial; Si11 on C10 equatorial; F19 on C18 axial; N21 on C20 equatorial", "delta_e_kcal_per_mol": 3.68}